**Conformers, calculated (isolated molecules, atoms numbered as in the SMILES, hydrogens last, machine-learned potential, ±0.004 eV)**

CC(=O)Oc1cccc(C(=O)OCC(C)C)c1

| conformer | shape | relative energy (eV) |
| --- | --- | --- |
| 1 | C1-C2-O4-C5 -179°; C2-O4-C5-C6 -63°; C8-C9-C10-O11 179°; C9-C10-O12-C13 178°; C10-O12-C13-C14 -83° | 0.000 |
| 2 | C1-C2-O4-C5 179°; C2-O4-C5-C6 59°; C8-C9-C10-O11 -4°; C9-C10-O12-C13 179°; C10-O12-C13-C14 -85° | 0.002 |
| 3 | C1-C2-O4-C5 179°; C2-O4-C5-C6 -65°; C8-C9-C10-O11 -180°; C9-C10-O12-C13 180°; C10-O12-C13-C14 83° | 0.003 |
| 4 | C1-C2-O4-C5 179°; C2-O4-C5-C6 -62°; C8-C9-C10-O11 180°; C9-C10-O12-C13 179°; C10-O12-C13-C14 -178° | 0.004 |
| 5 | C1-C2-O4-C5 -180°; C2-O4-C5-C6 -66°; C8-C9-C10-O11 -1°; C9-C10-O12-C13 -180°; C10-O12-C13-C14 -180° | 0.004 |

CC(=O)Oc1cccc(C(=O)OCCO)c1

| conformer | shape | relative energy (eV) |
| --- | --- | --- |
| 1 | C1-C2-O4-C5 179°; C2-O4-C5-C6 61°; C8-C9-C10-O11 179°; C9-C10-O12-C13 -174°; C10-O12-C13-C14 -73°; hydrogen bond O15-H···O11 1.92 Å | 0.000 |
| 2 | C1-C2-O4-C5 -179°; C2-O4-C5-C6 -61°; C8-C9-C10-O11 -178°; C9-C10-O12-C13 -175°; C10-O12-C13-C14 -73°; hydrogen bond O15-H···O11 1.91 Å | 0.000 |
| 3 | C1-C2-O4-C5 180°; C2-O4-C5-C6 -123°; C8-C9-C10-O11 -1°; C9-C10-O12-C13 176°; C10-O12-C13-C14 71°; hydrogen bond O15-H···O11 1.92 Å | 0.004 |
| 4 | C1-C2-O4-C5 178°; C2-O4-C5-C6 59°; C8-C9-C10-O11 0°; C9-C10-O12-C13 -175°; C10-O12-C13-C14 -73°; hydrogen bond O15-H···O11 1.92 Å | 0.004 |
| 5 | C1-C2-O4-C5 -180°; C2-O4-C5-C6 -58°; C8-C9-C10-O11 3°; C9-C10-O12-C13 180°; C10-O12-C13-C14 -178° | 0.019 |

CC(=O)Oc1cccc(C(=O)OCN(C)C)c1

| conformer | shape | relative energy (eV) |
| --- | --- | --- |
| 1 | C1-C2-O4-C5 -179°; C2-O4-C5-C6 -60°; C8-C9-C10-O11 -176°; C9-C10-O12-C13 -177°; C10-O12-C13-N14 100° | 0.000 |
| 2 | C1-C2-O4-C5 179°; C2-O4-C5-C6 61°; C8-C9-C10-O11 -180°; C9-C10-O12-C13 -179°; C10-O12-C13-N14 180° | 0.014 |
| 3 | C1-C2-O4-C5 179°; C2-O4-C5-C6 65°; C8-C9-C10-O11 0°; C9-C10-O12-C13 179°; C10-O12-C13-N14 177° | 0.017 |
| 4 | C1-C2-O4-C5 -180°; C2-O4-C5-C6 67°; C8-C9-C10-O11 2°; C9-C10-O12-C13 180°; C10-O12-C13-N14 -176° | 0.017 |

CC(=O)Oc1cccc(C(=O)OCS)c1

| conformer | shape | relative energy (eV) |
| --- | --- | --- |
| 1 | C1-C2-O4-C5 -179°; C2-O4-C5-C6 -127°; C8-C9-C10-O11 -2°; C9-C10-O12-C13 179°; C10-O12-C13-S14 -78° | 0.000 |
| 2 | C1-C2-O4-C5 180°; C2-O4-C5-C6 82°; C8-C9-C10-O11 179°; C9-C10-O12-C13 180°; C10-O12-C13-S14 -77° | 0.005 |
| 3 | C1-C2-O4-C5 -179°; C2-O4-C5-C6 -119°; C8-C9-C10-O11 0°; C9-C10-O12-C13 -179°; C10-O12-C13-S14 -177° | 0.089 |
| 4 | C1-C2-O4-C5 -179°; C2-O4-C5-C6 -90°; C8-C9-C10-O11 0°; C9-C10-O12-C13 -179°; C10-O12-C13-S14 -172° | 0.097 |
| 5 | C1-C2-O4-C5 -180°; C2-O4-C5-C6 -102°; C8-C9-C10-O11 -177°; C9-C10-O12-C13 180°; C10-O12-C13-S14 178° | 0.099 |

CC(=O)c1cccc(C(=O)OCBr)c1

| conformer | shape | relative energy (eV) |
| --- | --- | --- |
| 1 | C1-C2-C4-C5 -178°; C7-C8-C9-O10 3°; C8-C9-O11-C12 -177°; C9-O11-C12-Br13 85° | 0.000 |
| 2 | C1-C2-C4-C5 -2°; C7-C8-C9-O10 0°; C8-C9-O11-C12 -177°; C9-O11-C12-Br13 85° | 0.016 |
| 3 | C1-C2-C4-C5 180°; C7-C8-C9-O10 -180°; C8-C9-O11-C12 180°; C9-O11-C12-Br13 180° | 0.072 |

CC(=O)c1cccc(C(=O)OCC(C)(C)C)c1

| conformer | shape | relative energy (eV) |
| --- | --- | --- |
| 1 | C1-C2-C4-C5 -180°; C7-C8-C9-O10 180°; C8-C9-O11-C12 180°; C9-O11-C12-C13 -180°; O11-C12-C13-C14 61° | 0.000 |
| 2 | C1-C2-C4-C5 180°; C7-C8-C9-O10 -1°; C8-C9-O11-C12 180°; C9-O11-C12-C13 -180°; O11-C12-C13-C14 -61° | 0.004 |
| 3 | C1-C2-C4-C5 180°; C7-C8-C9-O10 177°; C8-C9-O11-C12 178°; C9-O11-C12-C13 -106°; O11-C12-C13-C14 -59° | 0.013 |
| 4 | C1-C2-C4-C5 0°; C7-C8-C9-O10 1°; C8-C9-O11-C12 -180°; C9-O11-C12-C13 179°; O11-C12-C13-C14 -61° | 0.015 |